## Isomers (computed, gas phase, 298.15 K)

### C19H20N2 (±1.3 kJ/mol)

isomer,enthalpy above the lowest of these (kJ/mol)
c1cc(C[C@H]2CC[C@H]3CC[C@@H]32)c2cc3nc[nH]c3cc2c1,83.0
c1cc(C[C@H]2CC[C@@H]3CC[C@@H]32)c2cc3nc[nH]c3cc2c1,1.2
c1cc(C[C@H]2CC[C@H]3CC[C@H]32)c2cc3nc[nH]c3cc2c1,0.0

### C8H10N2O (±2 kJ/mol)

isomer,enthalpy above the lowest of these (kJ/mol)
Nc1ccc([C@H]2C[N@]2O)cc1,104.8
CC(=O)C/N=C/C=C/CC#N,0.0

### C6H9ClO (±0.8 kJ/mol)

isomer,enthalpy above the lowest of these (kJ/mol)
C=C/C=C(/O)CCCl,2.7
C=C/C=C(\O)CCCl,0.0

### C3H4F3NO (±1.5 kJ/mol)

isomer,enthalpy above the lowest of these (kJ/mol)
C/C(=N\O)C(F)(F)F,94.8
C/N=C\OC(F)(F)F,0.0

### C11H17N3O3S2 (±1.2 kJ/mol)

isomer,enthalpy above the lowest of these (kJ/mol)
CC(=O)CS[C@H]1CCC[C@H](S(=O)(=O)c2cn[nH]n2)C1,1.3
CC(=O)CS[C@H]1CCC[C@@H](S(=O)(=O)c2cn[nH]n2)C1,0.0

### C17H26O3S (±1.3 kJ/mol)

isomer,enthalpy above the lowest of these (kJ/mol)
O[C@H]1CO[C@H](C#C[C@H]2CCCCC[C@H]3CCCO[C@@H]32)SC1,11.1
O[C@H]1CO[C@H](C#C[C@H]2CCCCC[C@H]3CCCO[C@H]32)SC1,8.5
O[C@H]1CO[C@H](C#C[C@H]2CCCCC[C@@H]3CCCO[C@H]32)SC1,0.0

### C6H13F2NSSi (±0.9 kJ/mol)

isomer,enthalpy above the lowest of these (kJ/mol)
C[Si](C)(C)N1S[C@H](F)C[C@@H]1F,3.7
C[Si](C)(C)N1S[C@H](F)C[C@H]1F,0.0

### C6H7ClOS (±0.8 kJ/mol)

isomer,enthalpy above the lowest of these (kJ/mol)
C=C/C=C(/SC)C(=O)Cl,11.8
C=C/C=C(\SC)C(=O)Cl,0.0